Distorted molecules, calculated forces (kcal/mol/Å, ±0.2) and positions (Å). Atoms in the order of the SMILES, hydrogens last

**C=C(C)[C@@H](O)[C@@H](O)CBr**

Energy above the relaxed shape: 5.6 kcal/mol

20
forces, positions
C -0.5 -1.5 4.2 -0.442 1.815 -1.372
C 15.6 0.1 13.8 0.397 0.924 -0.844
C -0.1 0.7 -2.7 1.417 0.187 -1.660
C -123.3 -16.6 -50.0 0.473 0.629 0.659
O 21.7 -5.6 -0.2 -0.530 1.444 1.300
C 17.7 9.3 3.8 0.071 -0.855 0.921
O -1.0 -2.4 1.4 0.094 -0.955 2.334
C 1.3 5.8 -2.0 -1.276 -1.238 0.349
Br 0.9 0.9 0.0 -1.717 -3.071 0.850
H -0.9 -1.9 -0.4 -0.410 2.039 -2.429
H 0.7 0.8 0.1 -1.157 2.339 -0.756
H 0.0 -0.2 0.1 1.208 -0.883 -1.703
H 0.4 -0.4 -0.6 1.436 0.565 -2.680
H 0.1 -0.2 -0.2 2.415 0.301 -1.232
H 69.7 13.7 29.4 1.404 0.788 1.018
H -1.3 0.9 1.6 -0.559 1.125 2.207
H -0.6 -2.9 0.6 0.847 -1.491 0.486
H 0.0 -0.4 0.6 -0.246 -1.823 2.577
H 0.0 0.0 0.0 -2.070 -0.612 0.741
H -0.3 -0.1 0.3 -1.273 -1.214 -0.736

**C=COCC(C)(C)C**

Energy above the relaxed shape: 95.5 kcal/mol

22
forces, positions
C 64.1 108.2 -118.9 2.244 2.213 -0.592
C 46.1 -5.9 88.9 1.937 1.766 0.549
O -77.8 -65.5 2.6 1.053 0.862 0.740
C -49.3 -28.5 84.3 0.297 0.467 -0.460
C 110.9 134.0 146.1 -0.764 -0.732 0.037
C -95.4 -202.5 -170.6 -1.422 -0.927 -1.118
C -155.2 12.0 -53.1 0.125 -1.864 0.694
C 13.2 -59.4 -150.2 -1.713 -0.018 1.130
H -1.9 -0.4 25.1 1.861 1.997 -1.604
H -10.8 -31.3 -7.1 2.929 3.111 -0.557
H -31.0 0.7 -22.5 2.597 1.976 1.449
H 31.5 -11.7 -2.8 -0.384 1.286 -0.815
H 13.5 8.2 -28.1 0.953 -0.082 -1.088
H 36.5 50.5 -3.1 -2.246 -1.870 -0.967
H -30.7 51.3 41.5 -0.753 -1.623 -1.935
H 12.2 20.2 12.8 -2.041 -0.268 -1.719
H 32.3 27.7 78.9 0.582 -1.601 1.537
H 65.8 -32.5 -66.2 0.780 -2.157 0.009
H 17.6 -6.7 13.5 -0.656 -2.638 0.791
H 99.5 52.5 133.1 -1.220 0.264 1.882
H -27.4 36.6 -25.8 -2.191 0.806 0.735
H -63.8 -57.3 21.6 -2.358 -0.708 1.465

**Clc1ccc([C@@H]2CC[C@H](Cl)C2)cc1**

Energy above the relaxed shape: 8.7 kcal/mol

25
forces, positions
Cl -0.3 1.2 0.5 1.990 4.875 0.237
C 0.8 9.8 1.5 1.498 3.219 0.101
C -0.3 0.1 0.3 0.250 2.836 0.578
C -9.6 -0.6 4.3 -0.140 1.509 0.464
C -50.3 3.1 23.0 0.699 0.558 -0.122
C 4.2 0.5 -1.7 0.257 -0.874 -0.262
C -0.1 0.8 -0.3 -0.965 -1.056 -1.185
C -0.2 -0.3 -0.6 -1.615 -2.339 -0.679
C -0.1 0.6 0.4 -1.519 -2.199 0.832
Cl 0.0 -0.1 -0.1 -2.834 -1.110 1.419
C 0.6 0.7 0.8 -0.151 -1.558 1.074
C 94.5 -102.8 -64.8 1.877 1.043 -0.542
C -2.3 52.9 12.7 2.352 2.297 -0.481
H 0.0 0.0 0.0 -0.401 3.570 1.030
H -1.2 1.0 0.7 -1.111 1.210 0.839
H 0.6 0.4 -0.1 1.088 -1.437 -0.691
H 0.1 -0.1 0.2 -0.683 -1.097 -2.235
H 0.0 -0.1 0.0 -1.654 -0.221 -1.056
H 0.1 0.1 0.2 -1.018 -3.205 -0.976
H 0.2 0.1 0.1 -2.635 -2.491 -1.025
H 0.0 -0.3 0.1 -1.666 -3.126 1.374
H -0.2 0.2 -0.3 0.568 -2.336 1.334
H 0.0 -0.3 -0.2 -0.182 -0.856 1.904
H -35.1 37.8 23.9 2.609 0.249 -1.043
H -1.2 -4.7 -0.5 3.320 2.612 -0.845